A distorted molecule: computed positions (Å), displacements from the relaxed shape (Å), forces (eV/Å, ±0.009) and work on the way back, half of force times distance (eV); atoms in the order of the SMILES, hydrogens last

C#CC[C@@H](/C=C/F)OC=C

atom,x (Å),y (Å),z (Å),dx (Å),dy (Å),dz (Å),Fx (eV/Å),Fy (eV/Å),Fz (eV/Å),work (eV)
C1,-2.135,-0.066,-2.690,0.035,-0.005,-0.092,1.981,1.673,4.007,0.154
C2,-1.504,0.415,-1.701,0.025,0.014,-0.014,-3.683,-2.024,-4.729,0.027
C3,-0.810,0.933,-0.574,-0.081,0.030,0.002,3.845,-2.105,-1.779,0.189
C4,0.143,-0.263,0.072,-0.085,-0.089,0.114,1.145,4.329,-6.410,0.607
C5,1.172,-0.643,-1.024,-0.112,-0.138,0.022,6.603,4.990,13.659,0.564
C6,2.500,-0.349,-0.754,-0.079,0.076,0.035,-0.911,-3.705,-3.704,0.170
F7,3.516,-0.860,-1.693,0.029,-0.137,0.040,-2.102,1.386,1.090,0.104
O8,0.684,0.404,1.089,-0.177,0.108,-0.049,5.207,0.562,-3.751,0.339
C9,0.090,0.296,2.170,-0.063,0.071,-0.125,1.898,0.513,5.932,0.412
C10,-1.072,-0.213,2.332,0.012,0.019,-0.156,-4.235,-0.545,7.233,0.595
H11,-2.898,-0.501,-3.309,-0.157,-0.051,0.095,0.512,0.171,-0.029,0.046
H12,-0.065,1.724,-0.912,0.072,-0.038,-0.018,-0.995,-0.870,0.790,0.026
H13,-1.399,1.196,0.213,-0.015,-0.033,-0.019,-1.838,1.238,1.835,0.024
H14,-0.265,-1.145,0.280,0.079,-0.068,0.092,-2.551,-3.200,1.435,-0.074
H15,0.907,-0.816,-1.846,-0.041,-0.005,0.181,-4.063,-2.920,-11.965,0.992
H16,3.037,-0.369,0.126,0.014,-0.238,-0.022,0.375,0.923,2.001,0.129
H17,0.863,0.517,2.971,0.115,-0.092,-0.140,-1.845,0.197,-0.340,0.091
H18,-1.479,-0.154,3.643,-0.003,0.068,0.152,1.265,-0.413,-4.388,0.349
H19,-1.783,-0.628,1.685,-0.065,-0.013,-0.018,-0.609,-0.202,-0.887,-0.029

Sum of the work: 4.715 eV. Energy above the relaxed shape: 4.757 eV